## Bond dissociation enthalpy by substituent (calculated, isolated molecules, 298.15 K, ±2 kJ/mol)

substituent: molecule; product; bond dissociation enthalpy (kJ/mol)
- dimethylamino: CC(C)c1nc2ccc(N(C)C)cc2[nH]1; CC(C)C1=Nc2ccc(N(C)C)cc2[N]1 + [H]; 368.9
- isopropyl: CC(C)c1ccc2nc(C(C)C)[nH]c2c1; CC(C)C1=Nc2ccc(C(C)C)cc2[N]1 + [H]; 408.5
- mercapto: CC(C)c1nc2ccc(S)cc2[nH]1; CC(C)C1=Nc2ccc(S)cc2[N]1 + [H]; 398.2
- ethynyl: C#Cc1ccc2nc(C(C)C)[nH]c2c1; C#Cc1ccc2c(c1)[N]C(C(C)C)=N2 + [H]; 406.5
- phenyl: CC(C)c1nc2ccc(-c3ccccc3)cc2[nH]1; CC(C)C1=Nc2ccc(-c3ccccc3)cc2[N]1 + [H]; 402.3
- nitro: CC(C)c1nc2ccc([N+](=O)[O-])cc2[nH]1; CC(C)C1=Nc2ccc([N+](=O)[O-])cc2[N]1 + [H]; 424.3
- trifluoromethyl: CC(C)c1nc2ccc(C(F)(F)F)cc2[nH]1; CC(C)C1=Nc2ccc(C(F)(F)F)cc2[N]1 + [H]; 419.0
- acetyl: CC(=O)c1ccc2nc(C(C)C)[nH]c2c1; CC(=O)c1ccc2c(c1)[N]C(C(C)C)=N2 + [H]; 415.4
- H: CC(C)c1nc2ccccc2[nH]1; CC(C)C1=Nc2ccccc2[N]1 + [H]; 411.4
- formyl: CC(C)c1nc2ccc(C=O)cc2[nH]1; CC(C)C1=Nc2ccc(C=O)cc2[N]1 + [H]; 418.4
- aminomethyl: CC(C)c1nc2ccc(CN)cc2[nH]1; CC(C)C1=Nc2ccc(CN)cc2[N]1 + [H]; 407.2
- acetamido: CC(=O)Nc1ccc2nc(C(C)C)[nH]c2c1; CC(=O)Nc1ccc2c(c1)[N]C(C(C)C)=N2 + [H]; 398.1
- hydroxy: CC(C)c1nc2ccc(O)cc2[nH]1; CC(C)C1=Nc2ccc(O)cc2[N]1 + [H]; 390.4
- ethyl: CCc1ccc2nc(C(C)C)[nH]c2c1; CCc1ccc2c(c1)[N]C(C(C)C)=N2 + [H]; 403.7
- cyclopropyl: CC(C)c1nc2ccc(C3CC3)cc2[nH]1; CC(C)C1=Nc2ccc(C3CC3)cc2[N]1 + [H]; 398.0
- chloro: CC(C)c1nc2ccc(Cl)cc2[nH]1; CC(C)C1=Nc2ccc(Cl)cc2[N]1 + [H]; 407.8
- fluoro: CC(C)c1nc2ccc(F)cc2[nH]1; CC(C)C1=Nc2ccc(F)cc2[N]1 + [H]; 404.9
- bromo: CC(C)c1nc2ccc(Br)cc2[nH]1; CC(C)C1=Nc2ccc(Br)cc2[N]1 + [H]; 413.0
- hydroxymethyl: CC(C)c1nc2ccc(CO)cc2[nH]1; CC(C)C1=Nc2ccc(CO)cc2[N]1 + [H]; 408.7
- vinyl: C=Cc1ccc2nc(C(C)C)[nH]c2c1; C=Cc1ccc2c(c1)[N]C(C(C)C)=N2 + [H]; 397.9
- carboxy: CC(C)c1nc2ccc(C(=O)O)cc2[nH]1; CC(C)C1=Nc2ccc(C(=O)O)cc2[N]1 + [H]; 418.1
- methyl: Cc1ccc2nc(C(C)C)[nH]c2c1; Cc1ccc2c(c1)[N]C(C(C)C)=N2 + [H]; 408.3
- methoxy: COc1ccc2nc(C(C)C)[nH]c2c1; COc1ccc2c(c1)[N]C(C(C)C)=N2 + [H]; 386.9
- amino: CC(C)c1nc2ccc(N)cc2[nH]1; CC(C)C1=Nc2ccc(N)cc2[N]1 + [H]; 375.1
- cyano: CC(C)c1nc2ccc(C#N)cc2[nH]1; CC(C)C1=Nc2ccc(C#N)cc2[N]1 + [H]; 421.3
- acetoxy: CC(=O)Oc1ccc2nc(C(C)C)[nH]c2c1; CC(=O)Oc1ccc2c(c1)[N]C(C(C)C)=N2 + [H]; 406.1
- carbamoyl: CC(C)c1nc2ccc(C(N)=O)cc2[nH]1; CC(C)C1=Nc2ccc(C(N)=O)cc2[N]1 + [H]; 416.6
- tert-butyl: CC(C)c1nc2ccc(C(C)(C)C)cc2[nH]1; CC(C)C1=Nc2ccc(C(C)(C)C)cc2[N]1 + [H]; 405.3
- methylsulfonyl: CC(C)c1nc2ccc(S(C)(=O)=O)cc2[nH]1; CC(C)C1=Nc2ccc(S(C)(=O)=O)cc2[N]1 + [H]; 422.5
- methylthio: CSc1ccc2nc(C(C)C)[nH]c2c1; CSc1ccc2c(c1)[N]C(C(C)C)=N2 + [H]; 390.4
- methoxycarbonyl: COC(=O)c1ccc2nc(C(C)C)[nH]c2c1; COC(=O)c1ccc2c(c1)[N]C(C(C)C)=N2 + [H]; 416.0

- isopropyl: CC(C)CSCC1CC1; CC(C)[CH]SCC1CC1 + [H]; 392.8
- methoxycarbonyl: COC(=O)CSCC1CC1; COC(=O)[CH]SCC1CC1 + [H]; 360.6
- methylsulfonyl: CS(=O)(=O)CSCC1CC1; CS(=O)(=O)[CH]SCC1CC1 + [H]; 394.6
- amino: NCSCC1CC1; N[CH]SCC1CC1 + [H]; 374.0
- acetamido: CC(=O)NCSCC1CC1; CC(=O)N[CH]SCC1CC1 + [H]; 381.8
- ethyl: CCCSCC1CC1; CC[CH]SCC1CC1 + [H]; 390.5
- vinyl: C=CCSCC1CC1; C=C[CH]SCC1CC1 + [H]; 346.7
- cyclopropyl: C1CC1CSCC1CC1; [CH](SCC1CC1)C1CC1 + [H]; 384.6
- 4-chlorophenyl: Clc1ccc(CSCC2CC2)cc1; Clc1ccc([CH]SCC2CC2)cc1 + [H]; 352.2
- H: CSCC1CC1; [CH2]SCC1CC1 + [H]; 392.1
- mercapto: SCSCC1CC1; S[CH]SCC1CC1 + [H]; 381.9
- aminomethyl: NCCSCC1CC1; NC[CH]SCC1CC1 + [H]; 390.0
- methyl: CCSCC1CC1; C[CH]SCC1CC1 + [H]; 389.8
- carboxy: O=C(O)CSCC1CC1; O=C(O)[CH]SCC1CC1 + [H]; 362.4
- methoxy: COCSCC1CC1; CO[CH]SCC1CC1 + [H]; 392.9
- cyclobutyl: C1CC(CSCC2CC2)C1; [CH](SCC1CC1)C1CCC1 + [H]; 388.2
- phenyl: c1ccc(CSCC2CC2)cc1; [CH](SCC1CC1)c1ccccc1 + [H]; 353.4
- hydroxy: OCSCC1CC1; O[CH]SCC1CC1 + [H]; 388.0
- chloro: ClCSCC1CC1; Cl[CH]SCC1CC1 + [H]; 389.4
- dimethylamino: CN(C)CSCC1CC1; CN(C)[CH]SCC1CC1 + [H]; 374.1
- formyl: O=CCSCC1CC1; O=C[CH]SCC1CC1 + [H]; 350.9
- acetoxy: CC(=O)OCSCC1CC1; CC(=O)O[CH]SCC1CC1 + [H]; 393.5
- carbamoyl: NC(=O)CSCC1CC1; NC(=O)[CH]SCC1CC1 + [H]; 376.5
- bromo: BrCSCC1CC1; Br[CH]SCC1CC1 + [H]; 392.0
- ethynyl: C#CCSCC1CC1; C#C[CH]SCC1CC1 + [H]; 355.5
- nitro: O=[N+]([O-])CSCC1CC1; O=[N+]([O-])[CH]SCC1CC1 + [H]; 377.7
- cyano: N#CCSCC1CC1; N#C[CH]SCC1CC1 + [H]; 356.1
- trifluoromethyl: FC(F)(F)CSCC1CC1; FC(F)(F)[CH]SCC1CC1 + [H]; 396.4
- benzyl: c1ccc(CCSCC2CC2)cc1; [CH](Cc1ccccc1)SCC1CC1 + [H]; 394.0
- fluoro: FCSCC1CC1; F[CH]SCC1CC1 + [H]; 401.0
- acetyl: CC(=O)CSCC1CC1; CC(=O)[CH]SCC1CC1 + [H]; 358.9
- methylthio: CSCSCC1CC1; CS[CH]SCC1CC1 + [H]; 379.4
- hydroxymethyl: OCCSCC1CC1; OC[CH]SCC1CC1 + [H]; 394.7
- tert-butyl: CC(C)(C)CSCC1CC1; CC(C)(C)[CH]SCC1CC1 + [H]; 389.3